Calculated bond strengths (gas phase, 298.15 K, from a machine-learned potential, ±1.8 kJ/mol)

OCc1ccc[nH]1:

| bond | radicals formed | bond dissociation enthalpy (kJ/mol) |
| --- | --- | --- |
| C-O | [OH] (hydroxyl radical) + [CH2]c1ccc[nH]1 | 334 |
| C-H | O[CH]c1ccc[nH]1 + [H] (hydrogen atom) | 351 |
| N-H | OCC1=CC=C[N]1 + [H] (hydrogen atom) | 383 |
| O-H | [O]Cc1ccc[nH]1 + [H] (hydrogen atom) | 441 |
| C-C | [CH2]O + [c]1ccc[nH]1 | 452 |
| C-H | OCc1[c]cc[nH]1 + [H] (hydrogen atom) | 499 |
| C-H | OCc1c[c]c[nH]1 + [H] (hydrogen atom) | 500 |
| C-H | OCc1cc[c][nH]1 + [H] (hydrogen atom) | 500 |

Oc1ccc[nH]1:

| bond | radicals formed | bond dissociation enthalpy (kJ/mol) |
| --- | --- | --- |
| O-H | [O]c1ccc[nH]1 + [H] (hydrogen atom) | 284 |
| N-H | OC1=CC=C[N]1 + [H] (hydrogen atom) | 336 |
| C-O | [OH] (hydroxyl radical) + [c]1ccc[nH]1 | 483 |
| C-H | Oc1c[c]c[nH]1 + [H] (hydrogen atom) | 499 |
| C-H | Oc1[c]cc[nH]1 + [H] (hydrogen atom) | 503 |
| C-H | Oc1cc[c][nH]1 + [H] (hydrogen atom) | 503 |

Sc1ccc(Br)[nH]1:

| bond | radicals formed | bond dissociation enthalpy (kJ/mol) |
| --- | --- | --- |
| S-H | [S]c1ccc(Br)[nH]1 + [H] (hydrogen atom) | 297 |
| N-H | SC1=CC=C(Br)[N]1 + [H] (hydrogen atom) | 349 |
| C-Br | Sc1cc[c][nH]1 + [Br] (bromine atom) | 362 |
| C-S | [SH] (sulfanyl radical) + Brc1cc[c][nH]1 | 400 |
| C-H | Sc1[c]cc(Br)[nH]1 + [H] (hydrogen atom) | 502 |
| C-H | Sc1c[c]c(Br)[nH]1 + [H] (hydrogen atom) | 504 |

[SiH3]c1ccc[nH]1:

| bond | radicals formed | bond dissociation enthalpy (kJ/mol) |
| --- | --- | --- |
| Si-H | [SiH2]c1ccc[nH]1 + [H] (hydrogen atom) | 375 |
| N-H | [SiH3]C1=CC=C[N]1 + [H] (hydrogen atom) | 407 |
| C-Si | [SiH3] + [c]1ccc[nH]1 | 449 |
| C-H | [SiH3]c1[c]cc[nH]1 + [H] (hydrogen atom) | 496 |
| C-H | [SiH3]c1c[c]c[nH]1 + [H] (hydrogen atom) | 499 |
| C-H | [SiH3]c1cc[c][nH]1 + [H] (hydrogen atom) | 500 |